Enthalpies of homolysis (computed, gas phase, 298.15 K, from a machine-learned potential, ±2 kJ/mol)

O=C(CP(=O)(O)O)NCCl

bond	radicals formed	enthalpy of homolysis (kJ/mol)
O-P	O=C(C[P](=O)O)NCCl + [OH]	511
O-H	[O]P(=O)(O)CC(=O)NCCl + [H]	483
N-H	O=C(CP(=O)(O)O)[N]CCl + [H]	469
C-N	O=[C]CP(=O)(O)O + [NH]CCl	419
C-H	O=C([CH]P(=O)(O)O)NCCl + [H]	410
C-N	[NH]C(=O)CP(=O)(O)O + [CH2]Cl	407
C-H	O=C(CP(=O)(O)O)N[CH]Cl + [H]	398
C-P	[CH2]C(=O)NCCl + O=[P](O)O	387
C-C	O=[C]NCCl + [CH2]P(=O)(O)O	383
C-Cl	[CH2]NC(=O)CP(=O)(O)O + [Cl]	324

O=C(CS)NCBr

bond	radicals formed	enthalpy of homolysis (kJ/mol)
N-H	O=C(CS)[N]CBr + [H]	462
C-N	O=[C]CS + [NH]CBr	409
C-N	[NH]C(=O)CS + [CH2]Br	408
C-H	O=C(CS)N[CH]Br + [H]	401
S-H	O=C(C[S])NCBr + [H]	365
C-H	O=C([CH]S)NCBr + [H]	365
C-C	O=[C]NCBr + [CH2]S	349
C-S	[CH2]C(=O)NCBr + [SH]	298
C-Br	[CH2]NC(=O)CS + [Br]	268

O=C(CS)NCC1CC1

bond	radicals formed	enthalpy of homolysis (kJ/mol)
N-H	O=C(CS)[N]CC1CC1 + [H]	456
C-H	O=C(CS)NCC1[CH]C1 + [H]	456
C-H	O=C(CS)NC[C]1CC1 + [H]	447
C-N	O=[C]CS + [NH]CC1CC1	411
C-N	[NH]C(=O)CS + [CH2]C1CC1	399
C-C	[CH2]NC(=O)CS + [CH]1CC1	387
C-H	O=C(CS)N[CH]C1CC1 + [H]	385
S-H	O=C(C[S])NCC1CC1 + [H]	364
C-H	O=C([CH]S)NCC1CC1 + [H]	360
C-C	O=[C]NCC1CC1 + [CH2]S	343
C-S	[CH2]C(=O)NCC1CC1 + [SH]	301

O=C(CS)NCCCO

bond	radicals formed	enthalpy of homolysis (kJ/mol)
N-H	O=C(CS)[N]CCCO + [H]	459
O-H	[O]CCCNC(=O)CS + [H]	459
C-N	[NH]C(=O)CS + [CH2]CCO	429
C-H	O=C(CS)NC[CH]CO + [H]	424
C-N	O=[C]CS + [NH]CCCO	421
C-O	[CH2]CCNC(=O)CS + [OH]	412
C-H	O=C(CS)N[CH]CCO + [H]	406
C-H	O=C(CS)NCC[CH]O + [H]	399
C-C	[CH2]CNC(=O)CS + [CH2]O	384
C-H	O=C([CH]S)NCCCO + [H]	381
C-C	[CH2]NC(=O)CS + [CH2]CO	368
S-H	O=C(C[S])NCCCO + [H]	364
C-C	O=[C]NCCCO + [CH2]S	350
C-S	[CH2]C(=O)NCCCO + [SH]	300

O=C(CS)NCCO

bond	radicals formed	enthalpy of homolysis (kJ/mol)
N-H	O=C(CS)[N]CCO + [H]	456
O-H	[O]CCNC(=O)CS + [H]	450
C-N	[NH]C(=O)CS + [CH2]CO	418
C-N	O=[C]CS + [NH]CCO	411
C-O	[CH2]CNC(=O)CS + [OH]	405
C-H	O=C(CS)N[CH]CO + [H]	392
C-H	O=C(CS)NC[CH]O + [H]	387
C-H	O=C([CH]S)NCCO + [H]	379
S-H	O=C(C[S])NCCO + [H]	364
C-C	O=[C]NCCO + [CH2]S	347
C-C	[CH2]NC(=O)CS + [CH2]O	344
C-S	[CH2]C(=O)NCCO + [SH]	300

O=C(CS)NCCl

bond	radicals formed	enthalpy of homolysis (kJ/mol)
N-H	O=C(CS)[N]CCl + [H]	465
C-N	O=[C]CS + [NH]CCl	406
C-N	[NH]C(=O)CS + [CH2]Cl	402
C-H	O=C(CS)N[CH]Cl + [H]	396
S-H	O=C(C[S])NCCl + [H]	364
C-H	O=C([CH]S)NCCl + [H]	357
C-C	O=[C]NCCl + [CH2]S	347
C-Cl	[CH2]NC(=O)CS + [Cl]	325
C-S	[CH2]C(=O)NCCl + [SH]	305

O=C(CS)NC[SiH3]

bond	radicals formed	enthalpy of homolysis (kJ/mol)
N-H	O=C(CS)[N]C[SiH3] + [H]	433
C-N	O=[C]CS + [NH]C[SiH3]	396
Si-H	O=C(CS)NC[SiH2] + [H]	386
C-N	[NH]C(=O)CS + [CH2][SiH3]	385
C-H	O=C([CH]S)NC[SiH3] + [H]	372
C-H	O=C(CS)N[CH][SiH3] + [H]	369
S-H	O=C(C[S])NC[SiH3] + [H]	363
C-C	O=[C]NC[SiH3] + [CH2]S	344
C-Si	[CH2]NC(=O)CS + [SiH3]	320
C-S	[CH2]C(=O)NC[SiH3] + [SH]	300

O=C(CS)NCc1ccccc1

bond	radicals formed	enthalpy of homolysis (kJ/mol)
C-H	O=C(CS)NCc1cc[c]cc1 + [H]	472
C-H	O=C(CS)NCc1c[c]ccc1 + [H]	471
C-H	O=C(CS)NCc1[c]cccc1 + [H]	471
N-H	O=C(CS)[N]Cc1ccccc1 + [H]	454
C-N	O=[C]CS + [NH]Cc1ccccc1	413
C-C	[CH2]NC(=O)CS + [c]1ccccc1	402
S-H	O=C(C[S])NCc1ccccc1 + [H]	364
C-H	O=C([CH]S)NCc1ccccc1 + [H]	360
C-N	[NH]C(=O)CS + [CH2]c1ccccc1	358
C-C	O=[C]NCc1ccccc1 + [CH2]S	344
C-H	O=C(CS)N[CH]c1ccccc1 + [H]	344
C-S	[CH2]C(=O)NCc1ccccc1 + [SH]	300